**Proton affinities, computed (isolated molecules, 298.15 K, ±3 kJ/mol)**

**COc1ccc2ccc(C3CC3)nc2c1**

ion formed	atom	proton affinity (kJ/mol)
COc1ccc2ccc(C3CC3)[nH+]c2c1	N	982
C[OH+]c1ccc2ccc(C3CC3)nc2c1	O	792

**COC1(C(N)=O)CC1**

ion formed	atom	proton affinity (kJ/mol)
COC1(C(N)=[OH+])CC1	O	884

**OCc1ccnc(Cc2ccccc2)n1**

ion formed	atom	proton affinity (kJ/mol)
OCc1ccnc(Cc2ccccc2)[nH+]1	N	954
OCc1cc[nH+]c(Cc2ccccc2)n1	N	950